**Electron affinities of radicals, computed (isolated molecules, 298.15 K, machine-learned potential, ±0.5 kcal/mol)**

{"radical": "CN(C)C=C([O])CC(C)(C)C", "anion": "CN(C)C=C([O-])CC(C)(C)C", "electron_affinity_kcal_per_mol": 29.1}